Computed bond lengths and angles (gas phase, atoms numbered as in the SMILES, hydrogens last)

**CC(=O)[C@]12CCC[C@H](B(O)O)[C@H]1CN2**

bond: length (Å)
C1-C2: 1.501
C2=O3: 1.216
C2-C4: 1.508
C4-C5: 1.539
C5-C6: 1.523
C6-C7: 1.525
C7-C8: 1.532
C8-B9: 1.585
B9-O10: 1.367
B9-O11: 1.368
C8-C12: 1.523
C12-C13: 1.540
C13-N14: 1.490
C12-C4: 1.547
N14-C4: 1.487

angle: value (degrees)
C1-C2-O3: 122.8
C1-C2-C4: 117.7
O3-C2-C4: 119.5
C2-C4-C5: 109.6
C2-C4-C12: 114.8
C2-C4-N14: 116.2
C5-C4-C12: 113.4
C5-C4-N14: 113.5
C12-C4-N14: 88.2
C4-C5-C6: 112.7
C5-C6-C7: 109.8
C6-C7-C8: 111.2
C7-C8-B9: 112.9
C7-C8-C12: 112.3

**CC(=O)[C@]12CCC[C@H](B(O)O)[C@@H]1CN2**

bond: length (Å)
C1-C2: 1.511
C2=O3: 1.215
C2-C4: 1.519
C4-C5: 1.512
C5-C6: 1.544
C6-C7: 1.541
C7-C8: 1.550
C8-B9: 1.579
B9-O10: 1.373
B9-O11: 1.373
C8-C12: 1.517
C12-C13: 1.538
C13-N14: 1.507
C12-C4: 1.525
N14-C4: 1.500

angle: value (degrees)
C1-C2-O3: 120.4
C1-C2-C4: 115.8
O3-C2-C4: 123.8
C2-C4-C5: 110.6
C2-C4-C12: 115.7
C2-C4-N14: 105.6
C5-C4-C12: 110.5
C5-C4-N14: 126.1
C12-C4-N14: 87.0
C4-C5-C6: 104.1
C5-C6-C7: 114.6
C6-C7-C8: 115.5
C7-C8-B9: 116.3
C7-C8-C12: 103.5